# Geometry and vibrations of CN(/C=C/c1ccc(Cl)cc1)CCF, C11H13ClFN, computed (gas phase, Å, at the energy minimum)

Frequencies (harmonic, cm-1): 29, 33, 56, 84, 112, 140, 171, 217, 244, 265, 297, 320, 339, 385, 415, 433, 486, 508, 525, 548, 644, 699, 722, 805, 821, 834, 851, 878, 895, 956, 962, 970, 977, 1031, 1083, 1110, 1118, 1123, 1127, 1154, 1198, 1218, 1246, 1258, 1291, 1305, 1326, 1339, 1385, 1399, 1416, 1430, 1438, 1461, 1479, 1493, 1510, 1522, 1534, 1610, 1643, 1693, 3009, 3038, 3053, 3085, 3096, 3114, 3140, 3153, 3179, 3185, 3186, 3209, 3210
Zero-point energy: 5.965 eV
Entropy at 298.15 K (vibrations below 60 cm^-1 counted as 60): 495.5 J/(mol K)
Rotational constants (GHz): 1.818, 0.188, 0.185

27
CN(/C=C/c1ccc(Cl)cc1)CCF C11H13ClFN
H -1.583 0.680 -1.798
H 1.758 2.846 -0.253
H 1.559 1.850 3.139
C 1.022 1.117 2.542
C 2.071 2.325 0.655
H 2.367 3.080 1.384
C -1.319 -0.968 -0.436
C 0.218 0.843 0.278
H 0.017 1.002 2.944
H 1.545 0.159 2.620
C -2.540 -1.073 -2.536
H -0.449 -0.709 1.535
H -1.328 -2.791 0.695
C 3.271 1.471 0.309
H -2.688 -4.056 -0.934
H -2.898 -0.598 -3.437
C -1.669 -2.304 -0.209
H 4.047 2.069 -0.168
C -1.787 -0.365 -1.610
C -2.856 -2.403 -2.285
C -0.493 -0.270 0.548
H 2.989 0.645 -0.344
C -2.429 -3.024 -1.120
F 3.810 0.924 1.466
N 0.936 1.595 1.179
H 0.238 1.241 -0.731
Cl -3.806 -3.288 -3.432